**Proton affinities, calculated (isolated molecules, 298.15 K, from a machine-learned potential, ±2 kJ/mol)**

c1cnc(-c2ccncc2)c(C2CCC2)c1

{"ion_formed": "c1cnc(-c2cc[nH+]cc2)c(C2CCC2)c1", "atom": "N", "proton_affinity_kj_per_mol": 965}
{"ion_formed": "c1c[nH+]c(-c2ccncc2)c(C2CCC2)c1", "atom": "N", "proton_affinity_kj_per_mol": 954}

COc1ccc(C(=O)CCC(=O)[SiH3])cc1

{"ion_formed": "COc1ccc(C(=[OH+])CCC(=O)[SiH3])cc1", "atom": "O", "proton_affinity_kj_per_mol": 933}
{"ion_formed": "C[OH+]c1ccc(C(=O)CCC(=O)[SiH3])cc1", "atom": "O", "proton_affinity_kj_per_mol": 774}

C#CCCC(Cl)B(O)O

{"ion_formed": "C#CCCC(Cl)B(O)[OH2+]", "atom": "O", "proton_affinity_kj_per_mol": 782}

CC(=O)OC(C)O[N+](=O)[O-]

{"ion_formed": "CC(=[OH+])OC(C)O[N+](=O)[O-]", "atom": "O", "proton_affinity_kj_per_mol": 805}

CCN(C)C(=O)Cc1ccccc1

{"ion_formed": "CCN(C)C(=[OH+])Cc1ccccc1", "atom": "O", "proton_affinity_kj_per_mol": 942}

CSC(C)CC(C)=O

{"ion_formed": "C[SH+]C(C)CC(C)=O", "atom": "S", "proton_affinity_kj_per_mol": 879}
{"ion_formed": "CSC(C)CC(C)=[OH+]", "atom": "O", "proton_affinity_kj_per_mol": 879}